Geometry of CS(=O)(=O)c1ncc(O)cn1, C5H6N2O3S, calculated (gas phase, Å, at the energy minimum)

17
CS(=O)(=O)c1ncc(O)cn1
H -0.0161 3.5985 1.4458
N -1.0669 -0.4174 -1.0180
H 1.2958 2.5334 0.8563
C -0.6980 -1.6753 -1.2356
H 1.9631 -1.8103 0.8233
H 0.2463 -3.9558 -1.4053
S -0.8637 1.9504 0.1082
C 0.2977 2.5702 1.2789
N 0.7368 -0.1657 0.5172
C 1.1015 -1.4283 0.2928
H -1.2918 -2.2506 -1.9376
O 0.8206 -3.5100 -0.7775
C -0.3245 0.2587 -0.1538
C 0.4011 -2.2377 -0.5927
H 0.2346 1.9922 2.1944
O -2.1512 1.8962 0.7296
O -0.6853 2.6516 -1.1259

Rotational constants (GHz): 2.638, 0.592, 0.535